**Tautomers (computed, gas phase, 298.15 K, ±0.02 eV)**

tautomer A: tautomer B; ΔH (A to B) (eV); ΔG (A to B) (eV)
C=CCC=CC(O)=CSC: C=CCC=CC(=O)CSC; -0.217; -0.225
CC=CC=CC(=O)CSC: C=CCC=CC(=O)CSC; 0.319; 0.325
C=CC=CCC(=O)CSC: C=CCC=CC(=O)CSC; 0.109; 0.097
CC=CC=CC(O)=CSC: C=CCC=CC(=O)CSC; 0.059; 0.054
COCC=C(O)ON=COC(F)(F)F: COCCC(=O)ON=COC(F)(F)F; -0.922; -0.927
N#CCC(O)=NCO: N#CCC(=O)NCO; -0.645; -0.653
N#CC=C(O)NCO: N#CCC(=O)NCO; -0.703; -0.704